Tautomeric equilibria, calculated (gas phase, 298.15 K, ±1.5 to 3 kJ/mol)

tautomer A,tautomer B,ΔH (A to B) (kJ/mol),ΔG (A to B) (kJ/mol)
O=C1CCCCC1O,OC1=CCCCC1O,49.4,49.3
O=C1CCCCC1O,OC1=C(O)CCCC1,39.8,38.1
CC(=O)NC1CCC(C)CC1Cc1ccccc1,CC(O)=NC1CCC(C)CC1Cc1ccccc1,53.2,52.4
CC(=O)NC1CCC(C)CC1Cc1ccccc1,C=C(O)NC1CCC(C)CC1Cc1ccccc1,106.9,107.9